# Computed conformers (isolated molecules, atoms numbered as in the SMILES, hydrogens last, ±0.1 kcal/mol)

## CC(=O)c1cccc(C(N)=O)c1

conformer	shape	relative energy (kcal/mol)
1	C1-C2-C4-C5 2°; C7-C8-C9-N10 166°; C8-C9-N10-H19 -173°	0.00
2	C1-C2-C4-C5 178°; C7-C8-C9-N10 18°; C8-C9-N10-H19 21°	0.19
3	C1-C2-C4-C5 -175°; C7-C8-C9-N10 -158°; C8-C9-N10-H19 172°	0.78
4	C1-C2-C4-C5 4°; C7-C8-C9-N10 23°; C8-C9-N10-H19 23°	1.57

## C=CC[C@@H](CF)c1ccccc1

conformer	shape	relative energy (kcal/mol)
1	C1-C2-C3-C4 118°; C2-C3-C4-C5 173°; C3-C4-C5-F6 -60°; C3-C4-C7-C8 -58°	0.00
2	C1-C2-C3-C4 -116°; C2-C3-C4-C5 62°; C3-C4-C5-F6 57°; C3-C4-C7-C8 118°	0.42
3	C1-C2-C3-C4 -2°; C2-C3-C4-C5 172°; C3-C4-C5-F6 -60°; C3-C4-C7-C8 141°	0.70
4	C1-C2-C3-C4 -119°; C2-C3-C4-C5 176°; C3-C4-C5-F6 -174°; C3-C4-C7-C8 123°	0.73
5	C1-C2-C3-C4 116°; C2-C3-C4-C5 168°; C3-C4-C5-F6 56°; C3-C4-C7-C8 114°	0.80

## O=C(Cc1c[nH]nn1)[C@@H]1CCSC1

conformer	shape	relative energy (kcal/mol)
1	O1-C2-C3-C4 -122°; C2-C3-C4-C5 89°; O1-C2-C9-C10 -16°	0.00
2	O1-C2-C3-C4 -76°; C2-C3-C4-C5 62°; O1-C2-C9-C10 122°	0.16
3	O1-C2-C3-C4 127°; C2-C3-C4-C5 -92°; O1-C2-C9-C10 120°	0.45
4	O1-C2-C3-C4 106°; C2-C3-C4-C5 -88°; O1-C2-C9-C10 95°	0.65
5	O1-C2-C3-C4 -104°; C2-C3-C4-C5 89°; O1-C2-C9-C10 12°	0.81

## CN(C)CC(=O)C[C@@H](O)CN

conformer	shape	relative energy (kcal/mol)
1	C1-N2-C4-C5 -67°; N2-C4-C5-O6 134°; C4-C5-C7-C8 166°; C5-C7-C8-O9 60°; C7-C8-O9-H23 -56°; hydrogen bond O9-H···O6 2.01 Å	0.00
2	C1-N2-C4-C5 -168°; N2-C4-C5-O6 -139°; C4-C5-C7-C8 176°; C5-C7-C8-O9 166°; C7-C8-O9-H23 163°; hydrogen bond O9-H···N11 2.19 Å	0.89
3	C1-N2-C4-C5 -170°; N2-C4-C5-O6 -145°; C4-C5-C7-C8 -167°; C5-C7-C8-O9 -61°; C7-C8-O9-H23 57°; hydrogen bond O9-H···O6 2.05 Å	1.21
4	C1-N2-C4-C5 -165°; N2-C4-C5-O6 -7°; C4-C5-C7-C8 165°; C5-C7-C8-O9 61°; C7-C8-O9-H23 -57°; hydrogen bond O9-H···O6 2.01 Å	1.22
5	C1-N2-C4-C5 -171°; N2-C4-C5-O6 -136°; C4-C5-C7-C8 -161°; C5-C7-C8-O9 -59°; C7-C8-O9-H23 52°; hydrogen bond O9-H···O6 2.00 Å	1.47

## CP(C)[C@H]1CC[C@@H](S)CC1

conformer	shape	relative energy (kcal/mol)
1	C1-P2-C4-C5 69°; C6-C7-S8-H23 63°; P2 on C4 axial; S8 on C7 equatorial	0.00
2	C1-P2-C4-C5 69°; C6-C7-S8-H23 -60°; P2 on C4 axial; S8 on C7 equatorial	0.52
3	C1-P2-C4-C5 160°; C6-C7-S8-H23 63°; P2 on C4 axial; S8 on C7 equatorial	2.99
4	C1-P2-C4-C5 -32°; C6-C7-S8-H23 -56°; P2 on C4 axial; S8 on C7 equatorial	3.15
5	C1-P2-C4-C5 177°; C6-C7-S8-H23 -172°	4.54

## C=CCN(CN)C(=O)O

conformer	shape	relative energy (kcal/mol)
1	C1-C2-C3-N4 118°; C2-C3-N4-C5 -72°; C3-N4-C5-N6 96°; N4-C5-N6-H17 63°; C3-N4-C7-O8 -171°	0.00
2	C1-C2-C3-N4 118°; C2-C3-N4-C5 -74°; C3-N4-C5-N6 90°; N4-C5-N6-H17 64°; C3-N4-C7-O8 8°	0.06
3	C1-C2-C3-N4 6°; C2-C3-N4-C5 80°; C3-N4-C5-N6 105°; N4-C5-N6-H17 -57°; C3-N4-C7-O8 -178°	0.39
4	C1-C2-C3-N4 119°; C2-C3-N4-C5 -74°; C3-N4-C5-N6 -93°; N4-C5-N6-H17 58°; C3-N4-C7-O8 -6°	0.57
5	C1-C2-C3-N4 120°; C2-C3-N4-C5 -77°; C3-N4-C5-N6 -103°; N4-C5-N6-H17 -63°; C3-N4-C7-O8 176°	0.63